Computed enthalpies of homolysis (gas phase, 298.15 K, ±2 kJ/mol):

C#CN1CC(N)CC1=O

bond	radicals formed	enthalpy of homolysis (kJ/mol)
C-N	[C]#C + NC1C[N]C(=O)C1	515.5
C-H	[C]#CN1CC(N)CC1=O + hydrogen atom ([H])	511.4
N-H	C#CN1CC([NH])CC1=O + hydrogen atom ([H])	422.1
C-H	C#CN1CC(N)[CH]C1=O + hydrogen atom ([H])	399.1
C-H	C#CN1[CH]C(N)CC1=O + hydrogen atom ([H])	396.3
C-H	C#CN1C[C](N)CC1=O + hydrogen atom ([H])	381.6
C-N	C#CN1C[CH]CC1=O + amino radical ([NH2])	354.8

FC(F)Nc1nnns1

bond	radicals formed	enthalpy of homolysis (kJ/mol)
C-F	fluorine atom ([F]) + F[CH]Nc1nnns1	496.5
C-N	[NH]C(F)F + [c]1nnns1	455.8
C-H	F[C](F)Nc1nnns1 + hydrogen atom ([H])	423.9
N-H	FC(F)[N]c1nnns1 + hydrogen atom ([H])	411.6
C-N	F[CH]F + [NH]c1nnns1	364.8

NCCC(=O)C=CCO

bond	radicals formed	enthalpy of homolysis (kJ/mol)
C-H	NCCC(=O)[C]=CCO + hydrogen atom ([H])	457.3
C-H	NCCC(=O)C=[C]CO + hydrogen atom ([H])	445.1
O-H	NCCC(=O)C=CC[O] + hydrogen atom ([H])	440.9
N-H	[NH]CCC(=O)C=CCO + hydrogen atom ([H])	421.6
C-C	[CH]=CC(=O)CCN + [CH2]O	408.8
C-C	NCC[C]=O + [CH]=CCO	405.7
C-H	NC[CH]C(=O)C=CCO + hydrogen atom ([H])	389.7
C-H	N[CH]CC(=O)C=CCO + hydrogen atom ([H])	384.8
C-N	amino radical ([NH2]) + [CH2]CC(=O)C=CCO	364.1
C-C	[CH2]CN + O=[C]C=CCO	356.8
C-C	[CH2]N + [CH2]C(=O)C=CCO	326.7
C-O	[CH2]C=CC(=O)CCN + hydroxyl radical ([OH])	321.3
C-H	NCCC(=O)C=C[CH]O + hydrogen atom ([H])	285.3

C=CCC(=NO)P(C)C

bond	radicals formed	enthalpy of homolysis (kJ/mol)
C-H	[CH]=CCC(=NO)P(C)C + hydrogen atom ([H])	466.9
C-H	C=[C]CC(=NO)P(C)C + hydrogen atom ([H])	456.7
C-H	[CH2]P(C)C(CC=C)=NO + hydrogen atom ([H])	411.7
C-C	vinyl radical ([CH]=C) + [CH2]C(=NO)P(C)C	370.1
C-H	C=C[CH]C(=NO)P(C)C + hydrogen atom ([H])	356.9
O-H	C=CCC(=N[O])P(C)C + hydrogen atom ([H])	346.7
C-P	C=CC[C]=NO + C[P]C	330.3
C-C	allyl radical ([CH2]C=C) + CP(C)[C]=NO	317.9
C-P	C=CCC(=NO)[P]C + methyl radical ([CH3])	296.9
N-O	C=CCC(=[N])P(C)C + hydroxyl radical ([OH])	247.8

C=CC1C=CCC1

bond	radicals formed	enthalpy of homolysis (kJ/mol)
C-H	C=CC1[C]=CCC1 + hydrogen atom ([H])	477.9
C-H	C=CC1C=[C]CC1 + hydrogen atom ([H])	475.1
C-H	[CH]=CC1C=CCC1 + hydrogen atom ([H])	465.2
C-H	C=[C]C1C=CCC1 + hydrogen atom ([H])	451.7
C-H	C=CC1[CH]CC=C1 + hydrogen atom ([H])	406.8
C-C	vinyl radical ([CH]=C) + [CH]1C=CCC1	355.0
C-H	C=CC1C=C[CH]C1 + hydrogen atom ([H])	354.5
C-H	C=C[C]1C=CCC1 + hydrogen atom ([H])	305.6

NC(=O)C(=C=O)CF

bond	radicals formed	enthalpy of homolysis (kJ/mol)
N-H	[NH]C(=O)C(=C=O)CF + hydrogen atom ([H])	466.2
C-F	[CH2]C(=C=O)C(N)=O + fluorine atom ([F])	434.9
C-C	NC(=O)[C]=C=O + [CH2]F	405.8
C-N	amino radical ([NH2]) + O=[C]C(=C=O)CF	404.9
C-H	NC(=O)C(=C=O)[CH]F + hydrogen atom ([H])	398.0
C-C	N[C]=O + O=C=[C]CF	386.7

NCc1cocc1S

bond	radicals formed	enthalpy of homolysis (kJ/mol)
C-H	NCc1co[c]c1S + hydrogen atom ([H])	504.6
C-H	NCc1[c]occ1S + hydrogen atom ([H])	499.3
C-C	[CH2]N + Sc1[c]coc1	440.6
N-H	[NH]Cc1cocc1S + hydrogen atom ([H])	423.0
C-S	NCc1[c]coc1 + sulfanyl radical ([SH])	401.2
C-H	N[CH]c1cocc1S + hydrogen atom ([H])	352.3
S-H	NCc1cocc1[S] + hydrogen atom ([H])	326.8
C-N	amino radical ([NH2]) + [CH2]c1cocc1S	315.0

NC(CF)CCF

bond	radicals formed	enthalpy of homolysis (kJ/mol)
C-F	[CH2]C(N)CCF + fluorine atom ([F])	475.5
C-F	[CH2]CC(N)CF + fluorine atom ([F])	471.7
C-H	NC([CH]CF)CF + hydrogen atom ([H])	423.0
N-H	[NH]C(CF)CCF + hydrogen atom ([H])	422.1
C-H	NC([CH]F)CCF + hydrogen atom ([H])	418.9
C-H	NC(CF)C[CH]F + hydrogen atom ([H])	415.5
C-C	[CH2]C(N)CF + [CH2]F	385.1
C-H	N[C](CF)CCF + hydrogen atom ([H])	379.8
C-N	amino radical ([NH2]) + FC[CH]CCF	366.4
C-C	N[CH]CCF + [CH2]F	354.3
C-C	N[CH]CF + [CH2]CF	345.4